Conformers (computed, gas phase, atoms numbered as in the SMILES, hydrogens last, machine-learned potential, ±0.4 kJ/mol):

CC(C)(C)c1cc(C(=O)O)nc2ocnc12

conformer	shape	energy above the lowest (kJ/mol)
1	C1-C2-C5-C6 0°; C6-C7-C8-O9 0°; C7-C8-O10-H27 0°; hydrogen bond O10-H···N11 2.00 Å	0.0
2	C1-C2-C5-C6 -180°; C6-C7-C8-O9 0°; C7-C8-O10-H27 0°; hydrogen bond O10-H···N11 2.00 Å	9.1
3	C1-C2-C5-C6 0°; C6-C7-C8-O9 0°; C7-C8-O10-H27 -180°	11.9

CS(=O)(=O)c1ccnc(CN)c1

conformer	shape	energy above the lowest (kJ/mol)
1	C1-S2-C5-C6 -97°; N8-C9-C10-N11 -172°; C9-C10-N11-H20 -167°	0.0
2	C1-S2-C5-C6 -87°; N8-C9-C10-N11 -44°; C9-C10-N11-H20 -64°	0.8
3	C1-S2-C5-C6 -90°; N8-C9-C10-N11 50°; C9-C10-N11-H20 -53°	1.1
4	C1-S2-C5-C6 98°; N8-C9-C10-N11 -159°; C9-C10-N11-H20 78°	1.3

COc1ccc([C@](O)(C#N)CC(C)=O)cc1

conformer	shape	energy above the lowest (kJ/mol)
1	C1-O2-C3-C4 -178°; C5-C6-C7-O8 163°; C6-C7-O8-H22 172°; C6-C7-C11-C12 -178°; C7-C11-C12-C13 -156°; hydrogen bond O8-H···O14 1.91 Å	0.0
2	C1-O2-C3-C4 -179°; C5-C6-C7-O8 170°; C6-C7-O8-H22 87°; C6-C7-C11-C12 -60°; C7-C11-C12-C13 122°; hydrogen bond O8-H···O14 1.91 Å	5.4
3	C1-O2-C3-C4 178°; C5-C6-C7-O8 -22°; C6-C7-O8-H22 90°; C6-C7-C11-C12 -62°; C7-C11-C12-C13 120°; hydrogen bond O8-H···O14 1.91 Å	6.3
4	C1-O2-C3-C4 1°; C5-C6-C7-O8 137°; C6-C7-O8-H22 -54°; C6-C7-C11-C12 63°; C7-C11-C12-C13 -171°	12.7